## Computed vibrations (isolated molecules, harmonic)

### C#CC/C=C\S, C5H6S

Harmonic vibrations (cm^-1): 36, 125, 165, 192, 318, 390, 499, 552, 644, 656, 682, 753, 923, 947, 954, 1001, 1050, 1213, 1254, 1319, 1382, 1470, 1665, 2179, 2722, 3028, 3067, 3181, 3207, 3464
Zero-point energy: 233.5 kJ/mol
Entropy at 298.15 K (vibrations below 60 cm^-1 counted as 60): 355.4 J/(mol K)
Rotational constants (GHz): 10.004, 1.194, 1.115

### CC(=O)N/C=N\OC(=O)CS(C)(=O)=O, C6H10N2O5S

Harmonic vibrations (cm^-1): 28, 50, 66, 69, 82, 96, 129, 150, 192, 205, 235, 269, 284, 302, 359, 406, 424, 458, 503, 518, 588, 612, 635, 694, 714, 741, 749, 827, 846, 935, 956, 987, 994, 1003, 1012, 1014, 1064, 1104, 1185, 1229, 1239, 1264, 1296, 1314, 1360, 1374, 1410, 1444, 1458, 1466, 1477, 1495, 1524, 1705, 1798, 1809, 3057, 3063, 3096, 3134, 3169, 3172, 3176, 3181, 3227, 3533
Zero-point energy: 466.3 kJ/mol
Entropy at 298.15 K (vibrations below 60 cm^-1 counted as 60): 519.8 J/(mol K)
Rotational constants (GHz): 0.934, 0.417, 0.328